Enthalpies of homolysis, calculated (gas phase, 298.15 K, from a machine-learned potential, ±0.5 kcal/mol)

CS(=O)(=O)CNC(=O)NCN:

bond  radicals formed                                  enthalpy of homolysis (kcal/mol)
N-H   CS(=O)(=O)C[N]C(=O)NCN + [H] (hydrogen atom)     105.9
N-H   CS(=O)(=O)CNC(=O)[N]CN + [H] (hydrogen atom)     105.1
C-H   [CH2]S(=O)(=O)CNC(=O)NCN + [H] (hydrogen atom)   104.0
N-H   CS(=O)(=O)CNC(=O)NC[NH] + [H] (hydrogen atom)    102.4
C-N   CS(=O)(=O)CN[C]=O + [NH]CN                       97.6
C-N   CS(=O)(=O)C[NH] + NCN[C]=O                       96.8
C-N   [CH2]S(C)(=O)=O + [NH]C(=O)NCN                   95.3
C-H   CS(=O)(=O)[CH]NC(=O)NCN + [H] (hydrogen atom)    93.5
C-H   CS(=O)(=O)CNC(=O)N[CH]N + [H] (hydrogen atom)    92.4
C-N   CS(=O)(=O)CNC([NH])=O + [CH2]N                   89.5
C-N   [CH2]NC(=O)NCS(C)(=O)=O + [NH2] (amino radical)  84.2
C-S   [CH3] (methyl radical) + NCNC(=O)NC[S](=O)=O     71.4
C-S   C[S](=O)=O + [CH2]NC(=O)NCN                      67.6

CS(=O)(=O)CNC(=O)NCO:

bond  radicals formed                                    enthalpy of homolysis (kcal/mol)
O-H   CS(=O)(=O)CNC(=O)NC[O] + [H] (hydrogen atom)       108.1
N-H   CS(=O)(=O)C[N]C(=O)NCO + [H] (hydrogen atom)       107.2
N-H   CS(=O)(=O)CNC(=O)[N]CO + [H] (hydrogen atom)       105.7
C-H   [CH2]S(=O)(=O)CNC(=O)NCO + [H] (hydrogen atom)     104.3
C-N   CS(=O)(=O)CN[C]=O + [NH]CO                         98.6
C-N   CS(=O)(=O)C[NH] + O=[C]NCO                         98.4
C-N   [CH2]S(C)(=O)=O + [NH]C(=O)NCO                     96.1
C-N   CS(=O)(=O)CNC([NH])=O + [CH2]O                     95.4
C-H   CS(=O)(=O)CNC(=O)N[CH]O + [H] (hydrogen atom)      94.8
C-O   [CH2]NC(=O)NCS(C)(=O)=O + [OH] (hydroxyl radical)  94.4
C-H   CS(=O)(=O)[CH]NC(=O)NCO + [H] (hydrogen atom)      93.8
C-S   [CH3] (methyl radical) + O=C(NCO)NC[S](=O)=O       72.1
C-S   C[S](=O)=O + [CH2]NC(=O)NCO                        66.8

CS(=O)(=O)CNC(=O)NCS:

bond  radicals formed                                    enthalpy of homolysis (kcal/mol)
N-H   CS(=O)(=O)C[N]C(=O)NCS + [H] (hydrogen atom)       106.0
C-H   [CH2]S(=O)(=O)CNC(=O)NCS + [H] (hydrogen atom)     104.2
N-H   CS(=O)(=O)CNC(=O)[N]CS + [H] (hydrogen atom)       103.1
C-N   CS(=O)(=O)C[NH] + O=[C]NCS                         97.9
C-N   CS(=O)(=O)CN[C]=O + [NH]CS                         97.2
C-N   [CH2]S(C)(=O)=O + [NH]C(=O)NCS                     95.7
C-H   CS(=O)(=O)[CH]NC(=O)NCS + [H] (hydrogen atom)      93.6
C-H   CS(=O)(=O)CNC(=O)N[CH]S + [H] (hydrogen atom)      93.0
S-H   CS(=O)(=O)CNC(=O)NC[S] + [H] (hydrogen atom)       88.3
C-N   CS(=O)(=O)CNC([NH])=O + [CH2]S                     87.5
C-S   [CH3] (methyl radical) + O=C(NCS)NC[S](=O)=O       72.0
C-S   [CH2]NC(=O)NCS(C)(=O)=O + [SH] (sulfanyl radical)  70.1
C-S   C[S](=O)=O + [CH2]NC(=O)NCS                        67.0

CS(=O)(=O)CNC(=O)NCS(C)(=O)=O:

bond  radicals formed                                          enthalpy of homolysis (kcal/mol)
N-H   CS(=O)(=O)C[N]C(=O)NCS(C)(=O)=O + [H] (hydrogen atom)    106.1
C-H   [CH2]S(=O)(=O)CNC(=O)NCS(C)(=O)=O + [H] (hydrogen atom)  104.4
C-N   CS(=O)(=O)C[NH] + CS(=O)(=O)CN[C]=O                      98.3
C-N   [CH2]S(C)(=O)=O + CS(=O)(=O)CNC([NH])=O                  96.1
C-H   CS(=O)(=O)[CH]NC(=O)NCS(C)(=O)=O + [H] (hydrogen atom)   95.6
C-S   [CH3] (methyl radical) + CS(=O)(=O)CNC(=O)NC[S](=O)=O    71.6
C-S   C[S](=O)=O + [CH2]NC(=O)NCS(C)(=O)=O                     66.9

CSCNC(=O)NCC#N:

bond  radicals formed                           enthalpy of homolysis (kcal/mol)
C-C   [CH2]NC(=O)NCSC + [C]#N                   110.9
N-H   CSCNC(=O)[N]CC#N + [H] (hydrogen atom)    102.9
N-H   CSC[N]C(=O)NCC#N + [H] (hydrogen atom)    101.8
C-N   CSC[NH] + N#CCN[C]=O                      96.4
C-N   CSCN[C]=O + N#CC[NH]                      94.7
C-H   [CH2]SCNC(=O)NCC#N + [H] (hydrogen atom)  94.5
C-H   CS[CH]NC(=O)NCC#N + [H] (hydrogen atom)   92.6
C-N   [CH2]SC + N#CCNC([NH])=O                  85.8
C-H   CSCNC(=O)N[CH]C#N + [H] (hydrogen atom)   84.7
C-N   CSCNC([NH])=O + [CH2]C#N                  80.7
C-S   [CH3] (methyl radical) + N#CCNC(=O)NC[S]  75.1
C-S   C[S] + [CH2]NC(=O)NCC#N                   68.4

CSCNC(=O)NCC(=O)O:

bond  radicals formed                              enthalpy of homolysis (kcal/mol)
O-H   CSCNC(=O)NCC([O])=O + [H] (hydrogen atom)    110.8
C-O   CSCNC(=O)NC[C]=O + [OH] (hydroxyl radical)   109.9
N-H   CSCNC(=O)[N]CC(=O)O + [H] (hydrogen atom)    104.2
N-H   CSC[N]C(=O)NCC(=O)O + [H] (hydrogen atom)    102.1
C-N   CSC[NH] + O=[C]NCC(=O)O                      95.7
C-N   CSCN[C]=O + [NH]CC(=O)O                      95.1
C-H   [CH2]SCNC(=O)NCC(=O)O + [H] (hydrogen atom)  94.5
C-H   CS[CH]NC(=O)NCC(=O)O + [H] (hydrogen atom)   92.2
C-N   CSCNC([NH])=O + [CH2]C(=O)O                  87.5
C-C   [CH2]NC(=O)NCSC + O=[C]O                     86.9
C-N   [CH2]SC + [NH]C(=O)NCC(=O)O                  85.3
C-H   CSCNC(=O)N[CH]C(=O)O + [H] (hydrogen atom)   83.2
C-S   [CH3] (methyl radical) + O=C(O)CNC(=O)NC[S]  75.1
C-S   C[S] + [CH2]NC(=O)NCC(=O)O                   68.4

CSCNC(=O)NCC(C)(C)C:

bond  radicals formed                                  enthalpy of homolysis (kcal/mol)
N-H   CSCNC(=O)[N]CC(C)(C)C + [H] (hydrogen atom)      102.2
C-H   [CH2]C(C)(C)CNC(=O)NCSC + [H] (hydrogen atom)    101.8
N-H   CSC[N]C(=O)NCC(C)(C)C + [H] (hydrogen atom)      100.5
C-H   CSCNC(=O)N[CH]C(C)(C)C + [H] (hydrogen atom)     95.2
C-N   CSCN[C]=O + CC(C)(C)C[NH]                        94.4
C-N   CSC[NH] + CC(C)(C)CN[C]=O                        94.3
C-H   [CH2]SCNC(=O)NCC(C)(C)C + [H] (hydrogen atom)    94.0
C-N   CSCNC([NH])=O + [CH2]C(C)(C)C                    92.5
C-H   CS[CH]NC(=O)NCC(C)(C)C + [H] (hydrogen atom)     91.8
C-C   CSCNC(=O)NC[C](C)C + [CH3] (methyl radical)      88.0
C-N   [CH2]SC + CC(C)(C)CNC([NH])=O                    83.9
C-C   [CH2]NC(=O)NCSC + C[C](C)C (tert-butyl radical)  81.8
C-S   [CH3] (methyl radical) + CC(C)(C)CNC(=O)NC[S]    74.9
C-S   C[S] + [CH2]NC(=O)NCC(C)(C)C                     68.1

CSCNC(=O)NCC(C)C:

bond  radicals formed                               enthalpy of homolysis (kcal/mol)
N-H   CSCNC(=O)[N]CC(C)C + [H] (hydrogen atom)      102.6
C-H   [CH2]C(C)CNC(=O)NCSC + [H] (hydrogen atom)    101.8
N-H   CSC[N]C(=O)NCC(C)C + [H] (hydrogen atom)      101.1
C-H   CSCNC(=O)NC[C](C)C + [H] (hydrogen atom)      97.3
C-H   CSCNC(=O)N[CH]C(C)C + [H] (hydrogen atom)     94.7
C-N   CSCN[C]=O + CC(C)C[NH]                        94.6
C-H   [CH2]SCNC(=O)NCC(C)C + [H] (hydrogen atom)    94.5
C-N   CSC[NH] + CC(C)CN[C]=O                        94.4
C-N   CSCNC([NH])=O + [CH2]C(C)C                    91.9
C-H   CS[CH]NC(=O)NCC(C)C + [H] (hydrogen atom)     91.4
C-C   C[CH]CNC(=O)NCSC + [CH3] (methyl radical)     90.0
C-N   [CH2]SC + CC(C)CNC([NH])=O                    83.9
C-C   [CH2]NC(=O)NCSC + C[CH]C (isopropyl radical)  82.6
C-S   [CH3] (methyl radical) + CC(C)CNC(=O)NC[S]    74.9
C-S   C[S] + [CH2]NC(=O)NCC(C)C                     68.6